**Conformers, computed (isolated molecules, atoms numbered as in the SMILES, hydrogens last, ±0.1 kcal/mol)**

**CSc1onnc1C(=O)NCOC(F)(F)F**

conformer	shape	energy above the lowest (kcal/mol)
1	C1-S2-C3-O4 0°; N6-C7-C8-O9 179°; C7-C8-N10-C11 173°; C8-N10-C11-O12 -88°; N10-C11-O12-C13 -89°	0.00
2	C1-S2-C3-O4 0°; N6-C7-C8-O9 -180°; C7-C8-N10-C11 -174°; C8-N10-C11-O12 89°; N10-C11-O12-C13 -178°	0.83
3	C1-S2-C3-O4 140°; N6-C7-C8-O9 174°; C7-C8-N10-C11 173°; C8-N10-C11-O12 -87°; N10-C11-O12-C13 177°	3.38
4	C1-S2-C3-O4 0°; N6-C7-C8-O9 180°; C7-C8-N10-C11 180°; C8-N10-C11-O12 -179°; N10-C11-O12-C13 180°	4.35
5	C1-S2-C3-O4 -1°; N6-C7-C8-O9 -178°; C7-C8-N10-C11 17°; C8-N10-C11-O12 72°; N10-C11-O12-C13 177°	4.64

**CSc1onnc1C(=O)OC(O)(O)S[C@@H]1CC[C@@H]2OCCC[C@@H]21**

conformer	shape	energy above the lowest (kcal/mol)
1	C1-S2-C3-O4 -1°; N6-C7-C8-O9 -178°; C7-C8-O10-C11 -171°; C8-O10-C11-O12 -51°; O10-C11-O12-H27 55°; C17 on C18 equatorial; C15 on C23 axial; hydrogen bond O12-H···O9 1.88 Å	0.00
2	C1-S2-C3-O4 0°; N6-C7-C8-O9 -180°; C7-C8-O10-C11 177°; C8-O10-C11-O12 48°; O10-C11-O12-H27 -55°; hydrogen bond O12-H···O9 1.89 Å	1.75
3	C1-S2-C3-O4 1°; N6-C7-C8-O9 177°; C7-C8-O10-C11 175°; C8-O10-C11-O12 46°; O10-C11-O12-H27 -53°; hydrogen bond O12-H···O9 1.87 Å	2.13
4	C1-S2-C3-O4 -1°; N6-C7-C8-O9 -179°; C7-C8-O10-C11 -177°; C8-O10-C11-O12 71°; O10-C11-O12-H27 65°; hydrogen bond O13-H···O9 1.97 Å	3.34